Bond lengths and angles (computed, isolated molecules, atoms numbered as in the SMILES, hydrogens last):

C/C=C\C=C/C#N

{"bond": "C1-C2", "length_angstrom": 1.493}
{"bond": "C2=C3", "length_angstrom": 1.344}
{"bond": "C3-C4", "length_angstrom": 1.447}
{"bond": "C4=C5", "length_angstrom": 1.347}
{"bond": "C5-C6", "length_angstrom": 1.428}
{"bond": "C6#N7", "length_angstrom": 1.159}

{"angle": "C1-C2-C3", "value_degrees": 127.4}
{"angle": "C2-C3-C4", "value_degrees": 125.2}
{"angle": "C3-C4-C5", "value_degrees": 124.2}
{"angle": "C4-C5-C6", "value_degrees": 122.3}
{"angle": "C5-C6-N7", "value_degrees": 179.7}

C/C=C\C=C\C#N

{"bond": "C1-C2", "length_angstrom": 1.493}
{"bond": "C2=C3", "length_angstrom": 1.343}
{"bond": "C3-C4", "length_angstrom": 1.447}
{"bond": "C4=C5", "length_angstrom": 1.346}
{"bond": "C5-C6", "length_angstrom": 1.426}
{"bond": "C6#N7", "length_angstrom": 1.159}

{"angle": "C1-C2-C3", "value_degrees": 127.2}
{"angle": "C2-C3-C4", "value_degrees": 125.5}
{"angle": "C3-C4-C5", "value_degrees": 122.5}
{"angle": "C4-C5-C6", "value_degrees": 121.9}
{"angle": "C5-C6-N7", "value_degrees": 179.3}

C/C=C\C=C\CC#N

{"bond": "C1-C2", "length_angstrom": 1.494}
{"bond": "C2=C3", "length_angstrom": 1.342}
{"bond": "C3-C4", "length_angstrom": 1.453}
{"bond": "C4=C5", "length_angstrom": 1.338}
{"bond": "C5-C6", "length_angstrom": 1.504}
{"bond": "C6-C7", "length_angstrom": 1.462}
{"bond": "C7#N8", "length_angstrom": 1.156}

{"angle": "C1-C2-C3", "value_degrees": 127.0}
{"angle": "C2-C3-C4", "value_degrees": 125.9}
{"angle": "C3-C4-C5", "value_degrees": 122.7}
{"angle": "C4-C5-C6", "value_degrees": 125.2}
{"angle": "C5-C6-C7", "value_degrees": 113.1}
{"angle": "C6-C7-N8", "value_degrees": 178.7}

C/C=C/C=C/CCl

{"bond": "C1-C2", "length_angstrom": 1.493}
{"bond": "C2=C3", "length_angstrom": 1.339}
{"bond": "C3-C4", "length_angstrom": 1.451}
{"bond": "C4=C5", "length_angstrom": 1.340}
{"bond": "C5-C6", "length_angstrom": 1.483}
{"bond": "C6-Cl7", "length_angstrom": 1.801}

{"angle": "C1-C2-C3", "value_degrees": 124.5}
{"angle": "C2-C3-C4", "value_degrees": 123.4}
{"angle": "C3-C4-C5", "value_degrees": 124.0}
{"angle": "C4-C5-C6", "value_degrees": 122.9}
{"angle": "C5-C6-Cl7", "value_degrees": 110.9}

C/C=C/C=C\CCl

{"bond": "C1-C2", "length_angstrom": 1.492}
{"bond": "C2=C3", "length_angstrom": 1.340}
{"bond": "C3-C4", "length_angstrom": 1.453}
{"bond": "C4=C5", "length_angstrom": 1.342}
{"bond": "C5-C6", "length_angstrom": 1.486}
{"bond": "C6-Cl7", "length_angstrom": 1.800}

{"angle": "C1-C2-C3", "value_degrees": 124.8}
{"angle": "C2-C3-C4", "value_degrees": 122.3}
{"angle": "C3-C4-C5", "value_degrees": 127.1}
{"angle": "C4-C5-C6", "value_degrees": 125.5}
{"angle": "C5-C6-Cl7", "value_degrees": 110.5}

C/C=C/C=C/Cc1ccccc1

{"bond": "C1-C2", "length_angstrom": 1.494}
{"bond": "C2=C3", "length_angstrom": 1.339}
{"bond": "C3-C4", "length_angstrom": 1.453}
{"bond": "C4=C5", "length_angstrom": 1.339}
{"bond": "C5-C6", "length_angstrom": 1.505}
{"bond": "C6-C7", "length_angstrom": 1.503}
{"bond": "C7:C8", "length_angstrom": 1.394}
{"bond": "C8:C9", "length_angstrom": 1.391}
{"bond": "C9:C10", "length_angstrom": 1.391}
{"bond": "C10:C11", "length_angstrom": 1.391}
{"bond": "C11:C12", "length_angstrom": 1.391}
{"bond": "C12:C7", "length_angstrom": 1.394}

{"angle": "C1-C2-C3", "value_degrees": 124.5}
{"angle": "C2-C3-C4", "value_degrees": 123.7}
{"angle": "C3-C4-C5", "value_degrees": 123.4}
{"angle": "C4-C5-C6", "value_degrees": 125.8}
{"angle": "C5-C6-C7", "value_degrees": 114.2}
{"angle": "C6-C7-C8", "value_degrees": 120.7}
{"angle": "C6-C7-C12", "value_degrees": 120.6}
{"angle": "C8-C7-C12", "value_degrees": 118.6}
{"angle": "C7-C8-C9", "value_degrees": 120.8}
{"angle": "C8-C9-C10", "value_degrees": 120.1}
{"angle": "C9-C10-C11", "value_degrees": 119.6}
{"angle": "C10-C11-C12", "value_degrees": 120.1}
{"angle": "C11-C12-C7", "value_degrees": 120.8}